Conformers of C[C@@H](N)O (calculated, isolated molecules, atoms numbered as in the SMILES, hydrogens last, ±0.1 kcal/mol)

conformer	shape	relative energy (kcal/mol)
1	C1-C2-N3-H9 -176°; C1-C2-O4-H11 175°	0.00
2	C1-C2-N3-H9 61°; C1-C2-O4-H11 58°	0.17
3	C1-C2-N3-H9 -58°; C1-C2-O4-H11 73°	3.57
4	C1-C2-N3-H9 -67°; C1-C2-O4-H11 43°	4.30